# Reaction energies (computed, gas phase, 298.15 K, ±0.6 to 1.1 kcal/mol)

reaction	heat of reaction (kcal/mol)	Gibbs energy of reaction (kcal/mol)
CCOc1nn[nH]n1 + ClCl → CC(Cl)Oc1nn[nH]n1 + Cl	-30.7	-29.9
CCOc1nn[nH]n1 + ClCl → ClCCOc1nn[nH]n1 + Cl	-26.3	-25.7
CCOc1nn[nH]n1 + C → CC + COc1nn[nH]n1	6.0	5.3
CCOc1nnc(Br)s1 + C → CC + COc1nnc(Br)s1	6.1	5.3
CCOc1nnc(Br)s1 + Cl → CCOc1nnc(Cl)s1 + Br	1.3	1.3
CCOc1nnc(Br)s1 + ClCl → CC(Cl)Oc1nnc(Br)s1 + Cl	-29.7	-28.7
CCOc1nnc(Br)s1 + ClCl → ClCCOc1nnc(Br)s1 + Cl	-26.2	-25.2
CCOc1nnc(C=NO)cc1N + [H][H] → CCOc1nnc(CNO)cc1N	-11.7	-3.2
CCOc1nnc(C=NO)cc1N + C → CC + COc1nnc(C=NO)cc1N	5.8	4.9
CCOc1nnc(C=NO)cc1N + C → C=NO + CCOc1nnc(C)cc1N	8.2	5.6
CCOc1nnc(C=NO)cc1N + ClCl → CC(Cl)Oc1nnc(C=NO)cc1N + Cl	-30.9	-30.0
CCOc1nnc(F)[nH]1 + ClCl → CC(Cl)Oc1nnc(F)[nH]1 + Cl	-30.0	-29.1
CCOc1nnc(F)[nH]1 + ClCl → Fc1nnc(OCCCl)[nH]1 + Cl	-26.8	-25.8
CCOc1nnc(F)[nH]1 + C → CC + COc1nnc(F)[nH]1	6.0	5.3
CCOc1nnc(F)cc1NN + ClCl → NNc1cc(F)nnc1OCCCl + Cl	-27.1	-26.1
CCOc1nnc(F)cc1NN + ClCl → CCOc1nnc(F)c(Cl)c1NN + Cl	-22.5	-21.9
CCOc1nnc(F)cc1NN + C → CC + COc1nnc(F)cc1NN	5.9	5.2
CCOc1nnc(F)cc1NN + O[N+](=O)[O-] → CCOc1nnc(F)c([N+](=O)[O-])c1NN + O	-18.8	-17.4
CCOc1nnc(N)s1 + ClCl → Nc1nnc(OCCCl)s1 + Cl	-26.6	-25.6
CCOc1nnc(N)s1 + ClCl → CC(Cl)Oc1nnc(N)s1 + Cl	-30.3	-29.3
CCOc1nnc(N)s1 + C → CC + COc1nnc(N)s1	6.0	5.3
CCOc1nnc(NC(=O)n2nccn2)cc1OC + O[N+](=O)[O-] → CCOc1nnc(NC(=O)n2nccn2)c([N+](=O)[O-])c1OC + O	-14.0	-12.5
CCOc1nnc(NC(=O)n2nccn2)cc1OC + O[N+](=O)[O-] → CCOc1nnc(NC(=O)n2ncc([N+](=O)[O-])n2)cc1OC + O	-21.7	-20.0
CCOc1nnc(NC(=O)n2nccn2)cc1OC + C → CC + COc1cc(NC(=O)n2nccn2)nnc1OC	5.8	5.0
CCOc1nnc(NC(=O)n2nccn2)cc1OC + ClCl → COc1cc(NC(=O)n2nccn2)nnc1OCCCl + Cl	-26.8	-26.1
CCOc1nnc[nH]1 + ClCl → ClCCOc1nnc[nH]1 + Cl	-27.1	-26.2
CCOc1nnc[nH]1 + C → CC + COc1nnc[nH]1	5.9	5.2
CCOc1nnc[nH]1 + O[N+](=O)[O-] → CCOc1nnc([N+](=O)[O-])[nH]1 + O	-23.7	-22.3
CCOc1nnc[nH]1 + ClCl → CCOc1nnc(Cl)[nH]1 + Cl	-26.3	-25.8
CCOc1nnco1 + O[N+](=O)[O-] → CCOc1nnc([N+](=O)[O-])o1 + O	-16.8	-15.7
CCOc1nnco1 + ClCl → CCOc1nnc(Cl)o1 + Cl	-24.5	-24.0
CCOc1nnco1 + C → CC + COc1nnco1	6.1	5.4
CCOc1nnco1 + ClCl → ClCCOc1nnco1 + Cl	-26.1	-25.3
CCOc1nncs1 + ClCl → CC(Cl)Oc1nncs1 + Cl	-29.9	-29.1
CCOc1nncs1 + ClCl → ClCCOc1nncs1 + Cl	-26.4	-25.5
CCOc1nncs1 + O[N+](=O)[O-] → CCOc1nnc([N+](=O)[O-])s1 + O	-21.5	-20.3
CCOc1nncs1 + ClCl → CCOc1nnc(Cl)s1 + Cl	-25.8	-25.3
CCOc1nnn[nH]1 + ClCl → CC(Cl)Oc1nnn[nH]1 + Cl	-29.7	-28.9
CCOc1nnn[nH]1 + C → CC + COc1nnn[nH]1	6.1	5.4
CCOc1nnn[nH]1 + ClCl → ClCCOc1nnn[nH]1 + Cl	-26.4	-25.5
CCOc1nnncc1C=Cn1cccc1 + ClCl → ClCCOc1nnncc1C=Cn1cccc1 + Cl	-25.6	-24.6
CCOc1nnncc1C=Cn1cccc1 + Br → CCOc1nnncc1CC(Br)n1cccc1	-11.9	-0.6
CCOc1nnncc1C=Cn1cccc1 + ClCl → CCOc1nnncc1C=Cn1cccc1Cl + Cl	-25.1	-24.5
CCOc1nnncc1C=Cn1cccc1 + Cl → CCOc1nnncc1C(Cl)Cn1cccc1	-8.9	2.6